## Effects of one substituent, computed (gas phase)

### Length of the C:C bond

substituent	molecule	length of the C:C bond (Å)
dimethylamino	CC(C)c1c[nH]c(N(C)C)n1	1.362
aminomethyl	CC(C)c1c[nH]c(CN)n1	1.369
cyano	CC(C)c1c[nH]c(C#N)n1	1.373
carbamoyl	CC(C)c1c[nH]c(C(N)=O)n1	1.376
acetyl	CC(=O)c1nc(C(C)C)c[nH]1	1.377

### Length of the C=O bond

substituent	molecule	length of the C=O bond (Å)
acetoxy	CC(=O)OCC(=O)N(C)CC=O	1.216
ethynyl	C#CCC(=O)N(C)CC=O	1.219
formyl	CN(CC=O)C(=O)CC=O	1.219
phenyl	CN(CC=O)C(=O)Cc1ccccc1	1.222
carbamoyl	CN(CC=O)C(=O)CC(N)=O	1.225

### Length of the N:N bond

substituent	molecule	length of the N:N bond (Å)
vinyl	C=Cc1ccc(C#N)nn1	1.319
carbamoyl	N#Cc1ccc(C(N)=O)nn1	1.325
nitro	N#Cc1ccc([N+](=O)[O-])nn1	1.326
mercapto	N#Cc1ccc(S)nn1	1.326
H	N#Cc1cccnn1	1.326